Heart of single atoms of C, C20, calculated

Start (Å):
C (0.11, 1.38, -0.07); C (0.63, 2.39, 0.11); C (1.70, 3.17, 0.03); C (2.92, 3.03, 0.00); C (4.01, 2.21, 0.03); C (4.25, 0.97, -0.06); C (3.81, -0.10, 0.08); C (3.13, -1.25, -0.05); C (2.08, -2.07, -0.02); C (1.14, -3.00, -0.03); C (0.23, -4.07, -0.04); C (-1.07, -2.95, -0.07); C (-2.20, -2.20, -0.02); C (-3.10, -1.19, -0.01); C (-3.98, -0.34, 0.01); C (-4.20, 1.05, 0.04); C (-4.07, 2.28, -0.04); C (-3.09, 3.09, 0.02); C (-1.76, 3.11, 0.07); C (-0.57, 2.44, 0.03)

Relaxed: C20
Energy released: 13.5 eV, ±2%

Relaxed positions (Å):
C -0.09 4.07 -1.85
C 1.25 3.90 -1.75
C 2.35 3.42 -1.49
C 3.32 2.59 -1.06
C 3.89 1.62 -0.56
C 4.13 0.43 0.04
C 3.95 -0.65 0.58
C 3.35 -1.74 1.11
C 2.49 -2.53 1.49
C 1.29 -3.10 1.76
C 0.09 -3.29 1.84
C -1.25 -3.12 1.75
C -2.35 -2.63 1.50
C -3.32 -1.79 1.07
C -3.90 -0.82 0.58
C -4.13 0.37 -0.02
C -3.95 1.45 -0.56
C -3.35 2.54 -1.11
C -2.50 3.32 -1.50
C -1.30 3.89 -1.78

House of single atoms of Cl and Na, Na8Cl8

Start (Å):
Cl -5.83 0.06 -0.05
Na -3.19 -0.16 -0.10
Cl -0.36 -0.01 -0.01
Na 2.44 -0.13 0.01
Cl 5.04 -0.05 0.01
Na 5.89 2.05 -0.02
Cl 5.94 4.72 0.13
Na 5.67 7.44 -0.08
Cl 4.24 9.53 0.06
Na 2.12 11.38 -0.05
Cl 0.20 13.45 0.00
Na -1.61 11.98 0.02
Cl -3.54 10.05 -0.06
Na -5.56 8.11 0.07
Cl -5.89 5.48 0.06
Na -5.82 2.75 -0.05

Relaxed: Na8Cl8
Energy released: 38 kcal/mol, ±2%

Relaxed positions (Å):
Cl -4.88 1.10 -0.01
Na -2.72 -0.15 -0.02
Cl -0.37 -0.98 -0.04
Na 2.07 -0.43 -0.03
Cl 4.34 0.60 -0.03
Na 5.66 2.72 -0.01
Cl 6.56 5.05 -0.02
Na 5.94 7.47 -0.03
Cl 4.82 9.71 -0.03
Na 2.69 11.02 -0.01
Cl 0.34 11.88 -0.01
Na -2.08 11.26 0.01
Cl -4.34 10.20 0.02
Na -5.71 8.10 0.06
Cl -6.59 5.76 0.07
Na -6.02 3.33 0.03